## Computed interaction energies (isolated molecules, molecules kept rigid in the shapes that they have in contact, zero with the same shapes far apart, ±0.1 kcal/mol)

### CBC(C)C and ClC(Cl)Cl, B···Cl

distance (Å)	interaction energy (kcal/mol)
2.59	-1.8
2.79	-3.7
2.99	-4.1
3.19	-3.9
3.39	-3.4
3.69	-2.5
3.99	-1.8
4.49	-1.0
4.99	-0.6
5.99	-0.2
6.99	-0.1
8.99	0.0

### CCCC#CBr and Cl, C···Cl

distance (Å)	interaction energy (kcal/mol)
3.11	-1.8
3.31	-3.9
3.51	-4.4
3.71	-4.1
3.91	-3.6
4.21	-2.7
4.51	-2.0
5.01	-1.2
5.51	-0.8
6.51	-0.3
7.51	-0.2
9.51	-0.1

### c1cc[nH+]cc1 and c1ccc2ccccc2c1, H···C

distance (Å)	interaction energy (kcal/mol)
1.87	-12.9
2.07	-17.5
2.27	-18.5
2.47	-17.9
2.67	-16.5
2.97	-13.9
3.27	-11.6
3.77	-8.5
4.27	-6.3
5.27	-3.6
6.27	-2.1
8.27	-0.9

### NN1CCCO1 and OC=O, N···H

distance (Å)	interaction energy (kcal/mol)
1.40	-3.0
1.60	-9.2
1.80	-10.5
2.00	-9.8
2.20	-8.4
2.50	-6.2
2.80	-4.4
3.30	-2.5
3.80	-1.4
4.80	-0.5
5.80	-0.2
7.80	0.0

### CS and Br, S···Br

distance (Å)	interaction energy (kcal/mol)
3.34	-2.1
3.54	-4.2
3.74	-4.7
3.94	-4.4
4.14	-3.9
4.44	-2.9
4.74	-2.1
5.24	-1.2
5.74	-0.7
6.74	-0.3
7.74	-0.1
9.74	0.0

### O=C=O and c1ccc2[nH]ccc2c1, C···C

distance (Å)	interaction energy (kcal/mol)
2.76	-1.4
2.96	-3.3
3.16	-3.7
3.36	-3.4
3.56	-3.0
3.86	-2.3
4.16	-1.7
4.66	-1.0
5.16	-0.6
6.16	-0.3
7.16	-0.1
9.16	0.0